Computed effects of one substituent (isolated molecules, 298.15 K, from a machine-learned potential, ±0.6 kcal/mol):

Bond dissociation enthalpy:

{"substituent": "bromo", "molecule": "CN(C)CCCCCBr", "product": "[CH2]CCN(C)C + [CH2]CBr", "bond_dissociation_enthalpy_kcal_per_mol": 87.3}
{"substituent": "ethyl", "molecule": "CCCCCCCN(C)C", "product": "[CH2]CCC + [CH2]CCN(C)C", "bond_dissociation_enthalpy_kcal_per_mol": 88.0}
{"substituent": "methylthio", "molecule": "CSCCCCCN(C)C", "product": "[CH2]CSC + [CH2]CCN(C)C", "bond_dissociation_enthalpy_kcal_per_mol": 88.1}
{"substituent": "tert-butyl", "molecule": "CN(C)CCCCCC(C)(C)C", "product": "[CH2]CCN(C)C + [CH2]CC(C)(C)C", "bond_dissociation_enthalpy_kcal_per_mol": 88.1}
{"substituent": "dimethylamino", "molecule": "CN(C)CCCCCN(C)C", "product": "[CH2]CN(C)C + [CH2]CCN(C)C", "bond_dissociation_enthalpy_kcal_per_mol": 88.2}
{"substituent": "mercapto", "molecule": "CN(C)CCCCCS", "product": "[CH2]CCN(C)C + [CH2]CS", "bond_dissociation_enthalpy_kcal_per_mol": 88.2}
{"substituent": "H", "molecule": "CCCCCN(C)C", "product": "[CH2]C + [CH2]CCN(C)C", "bond_dissociation_enthalpy_kcal_per_mol": 88.3}
{"substituent": "aminomethyl", "molecule": "CN(C)CCCCCCN", "product": "[CH2]CCN(C)C + [CH2]CCN", "bond_dissociation_enthalpy_kcal_per_mol": 88.3}
{"substituent": "formyl", "molecule": "CN(C)CCCCCC=O", "product": "[CH2]CCN(C)C + [CH2]CC=O", "bond_dissociation_enthalpy_kcal_per_mol": 88.5}
{"substituent": "isopropyl", "molecule": "CC(C)CCCCCN(C)C", "product": "[CH2]CC(C)C + [CH2]CCN(C)C", "bond_dissociation_enthalpy_kcal_per_mol": 88.5}
{"substituent": "methyl", "molecule": "CCCCCCN(C)C", "product": "[CH2]CC + [CH2]CCN(C)C", "bond_dissociation_enthalpy_kcal_per_mol": 88.6}
{"substituent": "amino", "molecule": "CN(C)CCCCCN", "product": "[CH2]CCN(C)C + [CH2]CN", "bond_dissociation_enthalpy_kcal_per_mol": 88.7}
{"substituent": "cyclopropyl", "molecule": "CN(C)CCCCCC1CC1", "product": "[CH2]CCN(C)C + [CH2]CC1CC1", "bond_dissociation_enthalpy_kcal_per_mol": 88.8}
{"substituent": "vinyl", "molecule": "C=CCCCCCN(C)C", "product": "[CH2]CC=C + [CH2]CCN(C)C", "bond_dissociation_enthalpy_kcal_per_mol": 88.8}
{"substituent": "methylsulfonyl", "molecule": "CN(C)CCCCCS(C)(=O)=O", "product": "[CH2]CCN(C)C + [CH2]CS(C)(=O)=O", "bond_dissociation_enthalpy_kcal_per_mol": 88.9}
{"substituent": "benzyl", "molecule": "CN(C)CCCCCCc1ccccc1", "product": "[CH2]CCN(C)C + [CH2]CCc1ccccc1", "bond_dissociation_enthalpy_kcal_per_mol": 88.9}
{"substituent": "chloro", "molecule": "CN(C)CCCCCCl", "product": "[CH2]CCN(C)C + [CH2]CCl", "bond_dissociation_enthalpy_kcal_per_mol": 89.0}
{"substituent": "methoxycarbonyl", "molecule": "COC(=O)CCCCCN(C)C", "product": "[CH2]CC(=O)OC + [CH2]CCN(C)C", "bond_dissociation_enthalpy_kcal_per_mol": 89.1}
{"substituent": "acetyl", "molecule": "CC(=O)CCCCCN(C)C", "product": "[CH2]CC(C)=O + [CH2]CCN(C)C", "bond_dissociation_enthalpy_kcal_per_mol": 89.4}
{"substituent": "phenyl", "molecule": "CN(C)CCCCCc1ccccc1", "product": "[CH2]CCN(C)C + [CH2]Cc1ccccc1", "bond_dissociation_enthalpy_kcal_per_mol": 89.5}
{"substituent": "carboxy", "molecule": "CN(C)CCCCCC(=O)O", "product": "[CH2]CCN(C)C + [CH2]CC(=O)O", "bond_dissociation_enthalpy_kcal_per_mol": 89.7}
{"substituent": "methoxy", "molecule": "COCCCCCN(C)C", "product": "[CH2]COC + [CH2]CCN(C)C", "bond_dissociation_enthalpy_kcal_per_mol": 89.7}
{"substituent": "acetamido", "molecule": "CC(=O)NCCCCCN(C)C", "product": "[CH2]CNC(C)=O + [CH2]CCN(C)C", "bond_dissociation_enthalpy_kcal_per_mol": 89.7}
{"substituent": "trifluoromethyl", "molecule": "CN(C)CCCCCC(F)(F)F", "product": "[CH2]CCN(C)C + [CH2]CC(F)(F)F", "bond_dissociation_enthalpy_kcal_per_mol": 89.8}
{"substituent": "ethynyl", "molecule": "C#CCCCCCN(C)C", "product": "C#CC[CH2] + [CH2]CCN(C)C", "bond_dissociation_enthalpy_kcal_per_mol": 90.0}
{"substituent": "acetoxy", "molecule": "CC(=O)OCCCCCN(C)C", "product": "[CH2]COC(C)=O + [CH2]CCN(C)C", "bond_dissociation_enthalpy_kcal_per_mol": 90.1}
{"substituent": "hydroxy", "molecule": "CN(C)CCCCCO", "product": "[CH2]CCN(C)C + [CH2]CO", "bond_dissociation_enthalpy_kcal_per_mol": 90.1}
{"substituent": "fluoro", "molecule": "CN(C)CCCCCF", "product": "[CH2]CCN(C)C + [CH2]CF", "bond_dissociation_enthalpy_kcal_per_mol": 90.2}
{"substituent": "hydroxymethyl", "molecule": "CN(C)CCCCCCO", "product": "[CH2]CCN(C)C + [CH2]CCO", "bond_dissociation_enthalpy_kcal_per_mol": 90.5}
{"substituent": "cyano", "molecule": "CN(C)CCCCCC#N", "product": "[CH2]CCN(C)C + [CH2]CC#N", "bond_dissociation_enthalpy_kcal_per_mol": 91.0}
{"substituent": "nitro", "molecule": "CN(C)CCCCC[N+](=O)[O-]", "product": "[CH2]CCN(C)C + [CH2]C[N+](=O)[O-]", "bond_dissociation_enthalpy_kcal_per_mol": 91.2}
{"substituent": "carbamoyl", "molecule": "CN(C)CCCCCC(N)=O", "product": "[CH2]CCN(C)C + [CH2]CC(N)=O", "bond_dissociation_enthalpy_kcal_per_mol": 91.7}

{"substituent": "vinyl", "molecule": "C=CCC(CO)OC(F)(F)F", "product": "C=C[CH]C(CO)OC(F)(F)F + [H]", "bond_dissociation_enthalpy_kcal_per_mol": 89.2}
{"substituent": "4-cyanophenyl", "molecule": "N#Cc1ccc(CC(CO)OC(F)(F)F)cc1", "product": "N#Cc1ccc([CH]C(CO)OC(F)(F)F)cc1 + [H]", "bond_dissociation_enthalpy_kcal_per_mol": 89.3}
{"substituent": "carbamoyl", "molecule": "NC(=O)CC(CO)OC(F)(F)F", "product": "NC(=O)[CH]C(CO)OC(F)(F)F + [H]", "bond_dissociation_enthalpy_kcal_per_mol": 95.8}
{"substituent": "aminomethyl", "molecule": "NCCC(CO)OC(F)(F)F", "product": "NC[CH]C(CO)OC(F)(F)F + [H]", "bond_dissociation_enthalpy_kcal_per_mol": 99.9}
{"substituent": "bromo", "molecule": "OCC(CBr)OC(F)(F)F", "product": "OCC([CH]Br)OC(F)(F)F + [H]", "bond_dissociation_enthalpy_kcal_per_mol": 100.5}
{"substituent": "H", "molecule": "CC(CO)OC(F)(F)F", "product": "[CH2]C(CO)OC(F)(F)F + [H]", "bond_dissociation_enthalpy_kcal_per_mol": 103.2}
{"substituent": "trifluoromethyl", "molecule": "OCC(CC(F)(F)F)OC(F)(F)F", "product": "OCC([CH]C(F)(F)F)OC(F)(F)F + [H]", "bond_dissociation_enthalpy_kcal_per_mol": 103.4}

Deprotonation enthalpy:

{"substituent": "carboxy", "molecule": "CC(C)c1cccc(C(=O)CC(=O)O)c1", "product": "CC(C)c1cccc(C(=O)[CH-]C(=O)O)c1", "deprotonation_enthalpy_kcal_per_mol": 327.4}
{"substituent": "nitro", "molecule": "CC(C)c1cccc(C(=O)C[N+](=O)[O-])c1", "product": "CC(C)c1cccc(C(=O)[CH-][N+](=O)[O-])c1", "deprotonation_enthalpy_kcal_per_mol": 332.4}
{"substituent": "formyl", "molecule": "CC(C)c1cccc(C(=O)CC=O)c1", "product": "CC(C)c1cccc(C(=O)[CH-]C=O)c1", "deprotonation_enthalpy_kcal_per_mol": 334.6}
{"substituent": "cyano", "molecule": "CC(C)c1cccc(C(=O)CC#N)c1", "product": "CC(C)c1cccc(C(=O)[CH-]C#N)c1", "deprotonation_enthalpy_kcal_per_mol": 335.1}
{"substituent": "methylsulfonyl", "molecule": "CC(C)c1cccc(C(=O)CS(C)(=O)=O)c1", "product": "CC(C)c1cccc(C(=O)[CH-]S(C)(=O)=O)c1", "deprotonation_enthalpy_kcal_per_mol": 336.8}
{"substituent": "carbamoyl", "molecule": "CC(C)c1cccc(C(=O)CC(N)=O)c1", "product": "CC(C)c1cccc(C(=O)[CH-]C(N)=O)c1", "deprotonation_enthalpy_kcal_per_mol": 337.1}
{"substituent": "acetyl", "molecule": "CC(=O)CC(=O)c1cccc(C(C)C)c1", "product": "CC(=O)[CH-]C(=O)c1cccc(C(C)C)c1", "deprotonation_enthalpy_kcal_per_mol": 338.2}
{"substituent": "methoxycarbonyl", "molecule": "COC(=O)CC(=O)c1cccc(C(C)C)c1", "product": "COC(=O)[CH-]C(=O)c1cccc(C(C)C)c1", "deprotonation_enthalpy_kcal_per_mol": 342.2}
{"substituent": "trifluoromethyl", "molecule": "CC(C)c1cccc(C(=O)CC(F)(F)F)c1", "product": "CC(C)c1cccc(C(=O)[CH-]C(F)(F)F)c1", "deprotonation_enthalpy_kcal_per_mol": 344.7}
{"substituent": "phenyl", "molecule": "CC(C)c1cccc(C(=O)Cc2ccccc2)c1", "product": "CC(C)c1cccc(C(=O)[CH-]c2ccccc2)c1", "deprotonation_enthalpy_kcal_per_mol": 346.0}
{"substituent": "ethynyl", "molecule": "C#CCC(=O)c1cccc(C(C)C)c1", "product": "C#C[CH-]C(=O)c1cccc(C(C)C)c1", "deprotonation_enthalpy_kcal_per_mol": 346.1}
{"substituent": "vinyl", "molecule": "C=CCC(=O)c1cccc(C(C)C)c1", "product": "C=C[CH-]C(=O)c1cccc(C(C)C)c1", "deprotonation_enthalpy_kcal_per_mol": 347.4}
{"substituent": "acetamido", "molecule": "CC(=O)NCC(=O)c1cccc(C(C)C)c1", "product": "CC(=O)N[CH-]C(=O)c1cccc(C(C)C)c1", "deprotonation_enthalpy_kcal_per_mol": 347.8}
{"substituent": "mercapto", "molecule": "CC(C)c1cccc(C(=O)CS)c1", "product": "CC(C)c1cccc(C(=O)[CH-]S)c1", "deprotonation_enthalpy_kcal_per_mol": 349.5}
{"substituent": "bromo", "molecule": "CC(C)c1cccc(C(=O)CBr)c1", "product": "CC(C)c1cccc(C(=O)[CH-]Br)c1", "deprotonation_enthalpy_kcal_per_mol": 351.3}
{"substituent": "chloro", "molecule": "CC(C)c1cccc(C(=O)CCl)c1", "product": "CC(C)c1cccc(C(=O)[CH-]Cl)c1", "deprotonation_enthalpy_kcal_per_mol": 351.4}
{"substituent": "methylthio", "molecule": "CSCC(=O)c1cccc(C(C)C)c1", "product": "CS[CH-]C(=O)c1cccc(C(C)C)c1", "deprotonation_enthalpy_kcal_per_mol": 351.9}
{"substituent": "hydroxymethyl", "molecule": "CC(C)c1cccc(C(=O)CCO)c1", "product": "CC(C)c1cccc(C(=O)[CH-]CO)c1", "deprotonation_enthalpy_kcal_per_mol": 352.8}
{"substituent": "hydroxy", "molecule": "CC(C)c1cccc(C(=O)CO)c1", "product": "CC(C)c1cccc(C(=O)[CH-]O)c1", "deprotonation_enthalpy_kcal_per_mol": 354.1}
{"substituent": "acetoxy", "molecule": "CC(=O)OCC(=O)c1cccc(C(C)C)c1", "product": "CC(=O)O[CH-]C(=O)c1cccc(C(C)C)c1", "deprotonation_enthalpy_kcal_per_mol": 354.8}
{"substituent": "aminomethyl", "molecule": "CC(C)c1cccc(C(=O)CCN)c1", "product": "CC(C)c1cccc(C(=O)[CH-]CN)c1", "deprotonation_enthalpy_kcal_per_mol": 357.2}
{"substituent": "fluoro", "molecule": "CC(C)c1cccc(C(=O)CF)c1", "product": "CC(C)c1cccc(C(=O)[CH-]F)c1", "deprotonation_enthalpy_kcal_per_mol": 357.2}
{"substituent": "tert-butyl", "molecule": "CC(C)c1cccc(C(=O)CC(C)(C)C)c1", "product": "CC(C)c1cccc(C(=O)[CH-]C(C)(C)C)c1", "deprotonation_enthalpy_kcal_per_mol": 357.4}
{"substituent": "methoxy", "molecule": "COCC(=O)c1cccc(C(C)C)c1", "product": "CO[CH-]C(=O)c1cccc(C(C)C)c1", "deprotonation_enthalpy_kcal_per_mol": 358.1}
{"substituent": "amino", "molecule": "CC(C)c1cccc(C(=O)CN)c1", "product": "CC(C)c1cccc(C(=O)[CH-]N)c1", "deprotonation_enthalpy_kcal_per_mol": 358.2}
{"substituent": "cyclopropyl", "molecule": "CC(C)c1cccc(C(=O)CC2CC2)c1", "product": "CC(C)c1cccc(C(=O)[CH-]C2CC2)c1", "deprotonation_enthalpy_kcal_per_mol": 358.6}
{"substituent": "dimethylamino", "molecule": "CC(C)c1cccc(C(=O)CN(C)C)c1", "product": "CC(C)c1cccc(C(=O)[CH-]N(C)C)c1", "deprotonation_enthalpy_kcal_per_mol": 359.2}
{"substituent": "isopropyl", "molecule": "CC(C)CC(=O)c1cccc(C(C)C)c1", "product": "CC(C)[CH-]C(=O)c1cccc(C(C)C)c1", "deprotonation_enthalpy_kcal_per_mol": 359.2}
{"substituent": "ethyl", "molecule": "CCCC(=O)c1cccc(C(C)C)c1", "product": "CC[CH-]C(=O)c1cccc(C(C)C)c1", "deprotonation_enthalpy_kcal_per_mol": 360.7}
{"substituent": "methyl", "molecule": "CCC(=O)c1cccc(C(C)C)c1", "product": "C[CH-]C(=O)c1cccc(C(C)C)c1", "deprotonation_enthalpy_kcal_per_mol": 361.9}
{"substituent": "H", "molecule": "CC(=O)c1cccc(C(C)C)c1", "product": "[CH2-]C(=O)c1cccc(C(C)C)c1", "deprotonation_enthalpy_kcal_per_mol": 362.8}